Proton affinities, calculated (isolated molecules, 298.15 K, machine-learned potential, ±2 kJ/mol)

**CC(=O)C1CCC(=O)C(C(=O)O)C1**

ion formed: atom | proton affinity (kJ/mol)
CC(=O)C1CCC(=O)C(C(O)=[OH+])C1: O | 880.4
CC(=[OH+])C1CCC(=O)C(C(=O)O)C1: O | 822.5

**c1ccc(Cc2cnc(C3CC3)cn2)cc1**

c1ccc(Cc2cnc(C3CC3)c[nH+]2)cc1: N | 937.3
c1ccc(Cc2c[nH+]c(C3CC3)cn2)cc1: N | 931.2

**OB(O)C(=CC1CCC1)C1CC1**

OB([OH2+])C(=CC1CCC1)C1CC1: O | 805.2

**C#Cc1ccncc1C**

C#Cc1cc[nH+]cc1C: N | 942.7

**CSPCC(F)F**

CS[PH2+]CC(F)F: P | 857.7
C[SH+]PCC(F)F: S | 819.8

**CCC(=N)CCl**

CCC(=[NH2+])CCl: N | 926.6